# Tautomeric equilibria (computed, gas phase, 298.15 K, ±1.4 to 3 kJ/mol)

tautomer A                    tautomer B                    ΔH (A to B) (kJ/mol)  ΔG (A to B) (kJ/mol)
CC(=O)OC(C=O)NC(=O)c1ccccc1   C=C(O)OC(=CO)N=C(O)c1ccccc1   171                   175
CC(=O)OC(C=O)NC(=O)c1ccccc1   CC(=O)OC(C=O)N=C(O)c1ccccc1   49                    51
CC(=O)OC(C=O)NC(=O)c1ccccc1   CC(=O)OC(=CO)NC(=O)c1ccccc1   36                    38
CC(=O)OC(C=O)NC(=O)c1ccccc1   C=C(O)OC(C=O)N=C(O)c1ccccc1   158                   162
C=CC=CC(N)=O                  C=CC=CC(=N)O                  45                    48
O=Cc1coc(S)n1                 O=Cc1coc(=S)[nH]1             -13                   -10
O=C(O)Cn1ccc(=O)cc1           O=c1ccn(C=C(O)O)cc1           89                    89
COCC(=O)c1cccc(OC(C)=O)c1     COC=C(O)c1cccc(OC(C)=O)c1     26                    26
COCC(=O)c1cccc(OC(C)=O)c1     C=C(O)Oc1cccc(C(=O)COC)c1     105                   107
COCC(=O)c1cccc(OC(C)=O)c1     C=C(O)Oc1cccc(C(O)=COC)c1     128                   128
NCC(Br)N(c1cnnnc1)c1nnn[nH]1  NCC(Br)N(c1cnnnc1)c1nn[nH]n1  1                     -3
O=CCCC(=O)C1CCC1              O=CCC=C(O)C1CCC1              45                    47
O=CCCC(=O)C1CCC1              OC=CC=C(O)C1CCC1              64                    66
O=CCCC(=O)C1CCC1              O=CCCC(O)=C1CCC1              52                    53
O=CCCC(=O)C1CCC1              OC=CCC(O)=C1CCC1              94                    94